Computed proton affinities of O=C(C=C(O)Br)CS (isolated molecules, 298.15 K, machine-learned potential, ±1.9 kJ/mol)

ion formed: atom, proton affinity (kJ/mol)
OC(Br)=CC(=[OH+])CS: O, 834.0